Calculated reaction thermochemistry (gas phase, 298.15 K, machine-learned potential, ±0.9 kcal/mol):

reaction: type; ΔH (kcal/mol)
NC(=O)c1cncc(CO)c1 + nitric acid, O[N+](=O)[O-] = NC(=O)c1cncc(CO)c1[N+](=O)[O-] + water, O: nitration of the aromatic ring with nitric acid; -23.9
NC(=O)c1cncc(CO)c1 + nitric acid, O[N+](=O)[O-] = NC(=O)c1cc(CO)cnc1[N+](=O)[O-] + water, O: nitration of the aromatic ring with nitric acid; -25.3
NC(=O)c1cncc(Cc2ccccc2)c1 + nitric acid, O[N+](=O)[O-] = NC(=O)c1cc(Cc2ccccc2)cnc1[N+](=O)[O-] + water, O: nitration of the aromatic ring with nitric acid; -25.6
NC(=O)c1cncc(Cc2ccccc2)c1 + chlorine, ClCl = NC(=O)c1cncc(C(Cl)c2ccccc2)c1 + hydrogen chloride, Cl: chlorination of a saturated carbon; -27.3